Relaxed molecules, calculated positions (Å). Atoms in the order of the SMILES, hydrogens last

O=C=CCc1cccs1:

Bonds of each atom but hydrogen, with their lengths:
O1: C2 1.16
C2: O1 1.16, C3 1.31
C3: C2 1.31, C4 1.51, H10 1.09
C4: C3 1.51, C5 1.50, H11 1.09, H12 1.09
C5: C4 1.50, C6 1.36, S9 1.72
C6: C5 1.36, C7 1.43, H13 1.08
C7: C6 1.43, C8 1.36, H14 1.07
C8: C7 1.36, S9 1.71, H15 1.07
S9: C5 1.72, C8 1.71

Angles: O1–C2–C3 179°, C2–C3–C4 122°, C3–C4–C5 113°, C4–C5–C6 128°, C4–C5–S9 122°, C6–C5–S9 111°, C5–C6–C7 113°, C6–C7–C8 112°, C7–C8–S9 112°, C5–S9–C8 92°

atom x y z
O1 2.68 -2.20 2.48
C2 2.27 -1.75 1.49
C3 1.80 -1.23 0.38
C4 1.33 0.20 0.30
C5 -0.12 0.32 -0.08
C6 -0.68 1.19 -0.97
C7 -2.10 1.08 -1.05
C8 -2.58 0.12 -0.21
S9 -1.33 -0.65 0.66
H10 1.73 -1.89 -0.48
H11 1.50 0.69 1.26
H12 1.91 0.75 -0.44
H13 -0.10 1.89 -1.55
H14 -2.72 1.67 -1.70
H15 -3.60 -0.19 -0.08

Nc1ccc(CCCC2CCC2)cc1:

Bonds of each atom but hydrogen, with their lengths:
N1: C2 1.41, H15 1.01, H16 1.00
C2: N1 1.41, C3 1.39, C14 1.39
C3: C2 1.39, C4 1.38, H17 1.08
C4: C3 1.38, C5 1.39, H18 1.09
C5: C4 1.39, C6 1.52, C13 1.39
C6: C5 1.52, C7 1.53, H19 1.09, H20 1.09
C7: C6 1.53, C8 1.52, H21 1.10, H22 1.09
C8: C7 1.52, C9 1.52, H23 1.10, H24 1.09
C9: C8 1.52, C10 1.55, C12 1.54, H25 1.09
C10: C9 1.55, C11 1.55, H26 1.08, H27 1.09
C11: C10 1.55, C12 1.55, H28 1.09, H29 1.08
C12: C9 1.54, C11 1.55, H30 1.09, H31 1.08
C13: C5 1.39, C14 1.39, H32 1.08
C14: C2 1.39, C13 1.39, H33 1.08

Angles: N1–C2–C3 120°, N1–C2–C14 121°, C3–C2–C14 119°, C2–C3–C4 121°, C3–C4–C5 121°, C4–C5–C6 122°, C4–C5–C13 118°, C6–C5–C13 120°, C5–C6–C7 113°, C6–C7–C8 113°, C7–C8–C9 112°, C8–C9–C10 119°, C8–C9–C12 118°, C10–C9–C12 88°, C9–C10–C11 88°, C10–C11–C12 88°, C9–C12–C11 88°, C5–C13–C14 122°, C2–C14–C13 120°

atom x y z
N1 0.15 -4.35 2.24
C2 0.72 -3.25 1.57
C3 1.13 -2.13 2.28
C4 1.63 -1.02 1.62
C5 1.73 -0.99 0.23
C6 2.24 0.23 -0.51
C7 1.11 1.04 -1.16
C8 0.13 1.62 -0.15
C9 -1.00 2.38 -0.83
C10 -2.19 2.88 0.02
C11 -3.12 2.53 -1.17
C12 -2.01 1.58 -1.68
C13 1.32 -2.12 -0.47
C14 0.82 -3.24 0.18
H15 0.24 -5.22 1.74
H16 0.45 -4.45 3.19
H17 1.05 -2.12 3.36
H18 1.94 -0.15 2.19
H19 2.78 0.87 0.19
H20 2.95 -0.08 -1.28
H21 0.57 0.39 -1.86
H22 1.55 1.85 -1.75
H23 0.66 2.29 0.54
H24 -0.30 0.82 0.45
H25 -0.60 3.20 -1.42
H26 -2.17 3.90 0.37
H27 -2.36 2.21 0.86
H28 -4.09 2.10 -0.94
H29 -3.25 3.38 -1.83
H30 -1.85 1.52 -2.76
H31 -2.14 0.58 -1.28
H32 1.40 -2.14 -1.55
H33 0.51 -4.10 -0.39